**Geometry and vibrations (calculated, gas phase, Å, at the energy minimum)**

C1C[C@@H]2OCSC[C@H]2CO1, C7H12O2S:

Vibrational wavenumbers, cm⁻¹: 116, 140, 220, 286, 302, 333, 349, 387, 408, 470, 512, 556, 626, 727, 768, 805, 862, 899, 911, 975, 994, 1017, 1033, 1079, 1102, 1127, 1141, 1153, 1179, 1201, 1225, 1259, 1277, 1288, 1320, 1331, 1341, 1349, 1361, 1381, 1408, 1415, 1425, 1473, 1481, 1490, 1502, 1512, 2935, 2966, 2982, 3004, 3029, 3054, 3059, 3098, 3102, 3108, 3119, 3136
Zero-point energy: 5.152 eV
Entropy at 298.15 K (vibrations below 60 cm^-1 counted as 60): 379.9 J/(mol K)
Rotational constants (GHz): 2.399, 0.835, 0.655

22
C1C[C@@H]2OCSC[C@H]2CO1
H 0.7942 -2.7516 -0.1532
C 0.3711 0.3669 0.6939
H -2.0198 2.1799 -1.6964
O -0.8968 -1.7006 0.3500
H -0.2617 0.5974 1.5542
O -0.4414 2.3505 -0.4581
C -0.4357 -0.5058 -0.2615
H -2.3152 0.4535 0.0484
C 0.1606 -2.5447 0.7158
H 0.2159 -0.7777 -1.1086
C 1.6239 -0.3494 1.1754
H 1.2369 2.3481 0.6551
C 0.7155 1.6699 -0.0187
C -1.1726 1.5723 -1.3890
H 1.3744 1.4636 -0.8745
H -2.1618 -0.3394 -1.5238
H -0.2683 -3.4715 1.0852
H -0.5492 1.3793 -2.2721
C -1.6333 0.2579 -0.7799
S 1.1982 -1.8801 2.0409
H 2.1826 0.2632 1.8824
H 2.2824 -0.5816 0.3344

C1C[C@@H]2OCSC[C@@H]2O1, C6H10O2S:

Vibrational wavenumbers, cm⁻¹: 94, 151, 170, 305, 317, 351, 373, 487, 631, 681, 691, 745, 809, 832, 843, 877, 923, 955, 978, 1014, 1040, 1074, 1106, 1125, 1155, 1206, 1230, 1252, 1278, 1300, 1310, 1331, 1345, 1357, 1382, 1395, 1401, 1458, 1480, 1485, 1532, 2961, 2999, 3020, 3045, 3056, 3072, 3105, 3121, 3137, 3140
Zero-point energy: 4.347 eV
Entropy at 298.15 K (vibrations below 60 cm^-1 counted as 60): 365.0 J/(mol K)
Rotational constants (GHz): 2.537, 1.283, 1.050

19
C1C[C@@H]2OCSC[C@@H]2O1
H -2.6000 0.2973 0.9790
C -0.2168 1.7317 -1.3407
C 1.2044 -0.5638 1.5810
O -0.2173 -0.3962 1.6273
C 0.4185 -0.4274 -0.6355
H 1.4981 -1.2623 2.3626
H -0.7075 1.2663 -2.2027
C -1.9384 0.3556 0.1173
S -1.4501 2.0818 -0.0757
O 0.8208 0.9133 -0.8665
H -1.1293 -1.6031 0.2246
C 1.5216 -1.0738 0.1783
H 1.4278 -2.1581 0.1256
C -0.7592 -0.5731 0.3300
H 2.5077 -0.7805 -0.1723
H 1.6742 0.4024 1.7642
H 0.2149 -0.9239 -1.5902
H 0.2255 2.6774 -1.6398
H -2.4947 0.0365 -0.7664